**Electron affinities of radicals (computed, gas phase, 298.15 K, from a machine-learned potential, ±0.6 kcal/mol)**

radical	anion	electron affinity (kcal/mol)
CCc1cccc(C(=O)[N]CN(C)C)c1	CCc1cccc(C(=O)[N-]CN(C)C)c1	68.4
CCc1cccc(C(=O)[N]CN)c1	CCc1cccc(C(=O)[N-]CN)c1	69.9
CCc1cccc(C(=O)NC[NH])c1	CCc1cccc(C(=O)NC[NH-])c1	34.2
CCc1cccc(C(=O)[N]CNC(C)=O)c1	CCc1cccc(C(=O)[N-]CNC(C)=O)c1	77.9
CCc1cccc(C(=O)NC[N]C(C)=O)c1	CCc1cccc(C(=O)NC[N-]C(C)=O)c1	75.4
[CH2]C(=O)NCNC(=O)c1cccc(CC)c1	[CH2-]C(=O)NCNC(=O)c1cccc(CC)c1	46.6
CCc1cccc(C(=O)[N]CO)c1	CCc1cccc(C(=O)[N-]CO)c1	73.9
CCc1cccc(C(=O)NC[O])c1	CCc1cccc(C(=O)NC[O-])c1	62.9